# Deprotonation enthalpies of COc1cccnc1S(C)(=O)=O (computed, gas phase, 298.15 K, ±2 kJ/mol)

ion formed: atom | deprotonation enthalpy (kJ/mol)
[CH2-]S(=O)(=O)c1ncccc1OC: C | 1530